## Vibrations (computed, isolated molecules, harmonic)

### NCCOC(=O)CC(N)=O, C5H10N2O3

Frequencies (harmonic, cm-1): 36, 69, 106, 131, 162, 207, 275, 342, 350, 378, 424, 473, 533, 553, 562, 657, 752, 765, 848, 867, 887, 923, 961, 986, 1059, 1088, 1125, 1138, 1185, 1240, 1282, 1303, 1324, 1344, 1391, 1419, 1448, 1462, 1498, 1515, 1655, 1683, 1760, 1794, 3007, 3080, 3090, 3097, 3146, 3159, 3412, 3497, 3587, 3675
Zero-point energy: 103.9 kcal/mol
Entropy at 298.15 K (vibrations below 60 cm^-1 counted as 60): 420.7 J/(mol K)
Rotational constants (GHz): 2.256, 0.880, 0.758

### NCCOC(=O)CC=O, C5H9NO3

Frequencies (harmonic, cm-1): 53, 73, 105, 123, 146, 190, 274, 330, 356, 398, 518, 543, 627, 732, 834, 846, 880, 887, 916, 966, 1018, 1046, 1093, 1155, 1196, 1234, 1284, 1316, 1345, 1389, 1404, 1417, 1422, 1454, 1489, 1498, 1682, 1779, 1807, 2959, 3042, 3065, 3077, 3093, 3121, 3142, 3502, 3585
Zero-point energy: 92.1 kcal/mol
Entropy at 298.15 K (vibrations below 60 cm^-1 counted as 60): 408.9 J/(mol K)
Rotational constants (GHz): 2.370, 1.256, 1.021

### NCCOC(=O)CCc1ccccc1, C11H15NO2

Frequencies (harmonic, cm-1): 37, 47, 54, 67, 80, 117, 165, 199, 229, 268, 315, 344, 354, 411, 418, 498, 508, 562, 625, 629, 712, 735, 765, 783, 826, 862, 879, 909, 914, 938, 967, 990, 994, 1007, 1011, 1019, 1040, 1050, 1091, 1104, 1148, 1165, 1175, 1200, 1218, 1224, 1233, 1274, 1286, 1332, 1355, 1370, 1377, 1393, 1398, 1418, 1485, 1487, 1491, 1498, 1508, 1533, 1632, 1653, 1664, 1790, 3050, 3055, 3057, 3073, 3095, 3108, 3112, 3135, 3167, 3174, 3186, 3194, 3207, 3497, 3575
Zero-point energy: 155.1 kcal/mol
Entropy at 298.15 K (vibrations below 60 cm^-1 counted as 60): 491.6 J/(mol K)
Rotational constants (GHz): 0.825, 0.660, 0.457

### NCCOC(=O)CO, C4H9NO3

Frequencies (harmonic, cm-1): 44, 83, 94, 144, 196, 250, 318, 328, 370, 441, 501, 587, 724, 847, 869, 916, 965, 1020, 1047, 1114, 1134, 1146, 1209, 1260, 1269, 1276, 1325, 1351, 1404, 1451, 1482, 1504, 1506, 1508, 1661, 1792, 3001, 3037, 3075, 3075, 3090, 3138, 3515, 3600, 3753
Zero-point energy: 89.2 kcal/mol
Entropy at 298.15 K (vibrations below 60 cm^-1 counted as 60): 395.5 J/(mol K)
Rotational constants (GHz): 5.586, 0.920, 0.827